## Geometry and vibrations, computed (gas phase, Å, at the energy minimum)

### N[C@H](C=O)/C=C/c1ccco1, C8H9NO2

Harmonic vibrations (cm^-1): 46, 61, 104, 112, 173, 211, 255, 291, 333, 370, 462, 578, 605, 668, 680, 748, 788, 809, 814, 851, 880, 898, 899, 943, 991, 1005, 1011, 1032, 1104, 1168, 1187, 1218, 1221, 1290, 1296, 1313, 1328, 1388, 1419, 1427, 1532, 1609, 1640, 1714, 1782, 2927, 2957, 3164, 3197, 3259, 3270, 3292, 3516, 3617
Zero-point energy: 4.305 eV
Entropy at 298.15 K (vibrations below 60 cm^-1 counted as 60): 425.4 J/(mol K)
Rotational constants (GHz): 3.399, 0.458, 0.432

20
N[C@H](C=O)/C=C/c1ccco1 C8H9NO2
O -0.69 -2.04 -0.71
H -2.37 1.90 1.56
O -1.04 3.15 2.40
C -0.63 0.75 -0.10
C 0.47 -0.01 -0.10
C 0.49 -1.42 -0.41
C -0.62 2.22 0.23
H -1.21 2.73 -0.55
C -0.41 -3.35 -0.95
H 1.43 0.44 0.13
N 0.71 2.77 0.37
C -1.41 2.44 1.50
H 1.41 -4.53 -0.92
H 1.04 3.16 -0.50
H -1.59 0.31 -0.33
H 0.70 3.50 1.08
C 1.50 -2.33 -0.45
H -1.25 -3.97 -1.20
H 2.54 -2.12 -0.25
C 0.92 -3.59 -0.80

### CC(=O)NCC(=O)OC(=O)CCO, C7H11NO5

Harmonic vibrations (cm^-1): 34, 53, 62, 68, 98, 106, 121, 155, 183, 233, 260, 288, 328, 389, 430, 487, 498, 518, 564, 571, 606, 629, 654, 711, 799, 877, 887, 906, 981, 1013, 1055, 1066, 1071, 1105, 1137, 1180, 1194, 1266, 1269, 1287, 1333, 1374, 1382, 1407, 1409, 1424, 1453, 1454, 1480, 1496, 1514, 1558, 1730, 1806, 1860, 3051, 3059, 3061, 3087, 3106, 3122, 3140, 3149, 3162, 3669, 3773
Zero-point energy: 5.157 eV
Entropy at 298.15 K (vibrations below 60 cm^-1 counted as 60): 498.5 J/(mol K)
Rotational constants (GHz): 0.871, 0.837, 0.592

24
CC(=O)NCC(=O)OC(=O)CCO C7H11NO5
C -1.14 -1.40 -0.02
H -0.08 2.69 1.29
H -1.35 0.98 0.76
H 1.68 2.89 -0.44
C 1.44 -0.80 1.54
N 0.11 -1.80 -0.35
O 1.12 0.47 1.06
O -1.41 1.65 0.08
C 1.10 -2.00 0.67
O -1.44 -1.17 1.15
H -2.62 -0.31 -1.07
H 0.78 -2.77 1.37
H 0.39 -1.82 -1.31
C -0.34 2.57 0.24
H -1.66 -1.38 -2.13
O 1.92 -0.91 2.62
H 0.65 2.12 -1.63
O 2.17 0.15 -0.91
C 0.88 2.16 -0.57
H -2.88 -2.06 -1.03
H -0.69 3.53 -0.13
H 2.03 -2.32 0.20
C 1.46 0.82 -0.21
C -2.13 -1.28 -1.15

### C[P@](CN(N)CCO)c1cccc(C(F)F)c1, C11H17F2N2OP

Harmonic vibrations (cm^-1): 22, 28, 40, 49, 88, 105, 122, 132, 149, 169, 191, 214, 235, 266, 279, 300, 312, 333, 387, 392, 431, 438, 469, 492, 506, 514, 556, 569, 670, 695, 712, 733, 746, 807, 810, 865, 892, 899, 910, 926, 931, 941, 957, 1004, 1009, 1016, 1088, 1092, 1106, 1112, 1117, 1143, 1156, 1176, 1191, 1235, 1258, 1259, 1291, 1300, 1314, 1326, 1345, 1354, 1370, 1383, 1393, 1411, 1448, 1453, 1468, 1474, 1475, 1494, 1515, 1528, 1627, 1648, 1675, 2930, 2960, 2996, 3029, 3079, 3095, 3104, 3116, 3122, 3132, 3176, 3193, 3196, 3212, 3383, 3541, 3733
Zero-point energy: 7.534 eV
Entropy at 298.15 K (vibrations below 60 cm^-1 counted as 60): 572.1 J/(mol K)
Rotational constants (GHz): 0.527, 0.316, 0.253

34
C[P@](CN(N)CCO)c1cccc(C(F)F)c1 C11H17F2N2OP
H 3.55 -0.26 -0.96
H -3.29 1.69 2.50
P -0.40 1.70 -1.48
C -1.16 0.90 -2.95
C 1.18 0.72 -1.47
C -1.29 0.86 -0.12
H -0.65 -1.16 -0.55
H -0.72 -2.72 2.06
H -2.10 2.72 0.59
H 2.87 2.48 -0.98
H -3.10 -0.74 2.92
C -1.63 -2.54 1.50
O 1.55 -1.27 1.56
H -0.60 1.18 -3.84
H 3.61 0.25 0.74
N 1.91 0.88 -0.21
N 2.47 2.18 -0.08
C -2.71 1.07 1.83
H 3.14 -2.14 0.64
C 2.95 -0.12 -0.04
C -1.22 -0.51 0.11
F -2.68 -3.05 2.20
C 2.34 -1.44 0.40
H -1.17 -0.19 -2.87
H 0.96 -0.34 -1.61
H 1.14 -0.40 1.45
C -2.60 -0.29 2.07
H -2.18 1.26 -3.06
H 1.71 2.82 0.12
C -1.85 -1.09 1.20
F -1.54 -3.25 0.34
H 1.75 -1.88 -0.41
C -2.04 1.65 0.75
H 1.79 1.04 -2.33

### C#CC(=O)/C=C/[C@H](O)CO, C7H8O3

Harmonic vibrations (cm^-1): 40, 80, 94, 140, 155, 194, 238, 246, 287, 294, 372, 435, 489, 526, 600, 654, 670, 692, 721, 785, 872, 905, 1003, 1015, 1061, 1096, 1172, 1224, 1228, 1254, 1273, 1296, 1324, 1370, 1432, 1455, 1514, 1692, 1713, 2152, 2984, 3022, 3077, 3163, 3215, 3456, 3810, 3867
Zero-point energy: 3.741 eV
Entropy at 298.15 K (vibrations below 60 cm^-1 counted as 60): 432.0 J/(mol K)
Rotational constants (GHz): 2.785, 0.592, 0.508

18
C#CC(=O)/C=C/[C@H](O)CO C7H8O3
H 0.97 -0.77 -0.12
H 1.24 1.46 -1.43
C 0.12 -3.12 0.01
H 1.86 -4.24 -0.92
H 1.15 1.46 1.02
H -0.85 2.69 1.03
C -1.01 -2.43 0.62
C -0.93 -0.97 0.76
O -1.98 -3.06 0.99
H -0.53 1.62 -1.49
O 0.48 3.25 -0.69
H 0.36 3.72 -1.52
O -0.89 1.74 1.13
C 1.05 -3.70 -0.49
C 0.36 1.86 -0.91
H -1.78 -0.49 1.23
C 0.13 -0.26 0.34
C 0.24 1.22 0.46